Conformers of O=C(O)Oc1nc(Oc2cccc3c2NCS3)cnc1O (computed, isolated molecules, atoms numbered as in the SMILES, hydrogens last, machine-learned potential, ±0.1 kcal/mol):

conformer	shape	relative energy (kcal/mol)
1	O1-C2-O3-H22 0°; O1-C2-O4-C5 -8°; C2-O4-C5-N6 -64°; N6-C7-O8-C9 12°; C7-O8-C9-C10 -126°; hydrogen bond N15-H···O1 2.11 Å	0.00
2	O1-C2-O3-H22 1°; O1-C2-O4-C5 5°; C2-O4-C5-N6 65°; N6-C7-O8-C9 7°; C7-O8-C9-C10 119°	1.83
3	O1-C2-O3-H22 -1°; O1-C2-O4-C5 7°; C2-O4-C5-N6 59°; N6-C7-O8-C9 -5°; C7-O8-C9-C10 123°; hydrogen bond N15-H···O1 2.12 Å	1.92
4	O1-C2-O3-H22 0°; O1-C2-O4-C5 5°; C2-O4-C5-N6 -109°; N6-C7-O8-C9 16°; C7-O8-C9-C10 110°	3.80
5	O1-C2-O3-H22 0°; O1-C2-O4-C5 -6°; C2-O4-C5-N6 108°; N6-C7-O8-C9 -165°; C7-O8-C9-C10 -108°	4.27